**Conformers, computed (isolated molecules, atoms numbered as in the SMILES, hydrogens last, ±0.1 kcal/mol)**

O=C(O)Cc1cc([N+](=O)[O-])no1

conformer: shape | relative energy (kcal/mol)
- 1: O1-C2-O3-H13 0°; O1-C2-C4-C5 -6°; C2-C4-C5-C6 98°; C6-C7-N8-O9 -180° | 0.00
- 2: O1-C2-O3-H13 1°; O1-C2-C4-C5 -146°; C2-C4-C5-C6 -113°; C6-C7-N8-O9 -177° | 0.56
- 3: O1-C2-O3-H13 -179°; O1-C2-C4-C5 137°; C2-C4-C5-C6 -108°; C6-C7-N8-O9 2° | 4.41
- 4: O1-C2-O3-H13 180°; O1-C2-C4-C5 -2°; C2-C4-C5-C6 3°; C6-C7-N8-O9 -1° | 5.11

O=C1O[C@H](C(F)(F)F)C[C@H]1CO

- 1: O3-C4-C5-F6 -64°; C9-C10-C11-O12 60°; C10-C11-O12-H19 78° | 0.00
- 2: O3-C4-C5-F6 -63°; C9-C10-C11-O12 -178°; C10-C11-O12-H19 -55°; hydrogen bond O12-H···O1 2.13 Å | 0.26
- 3: O3-C4-C5-F6 57°; C9-C10-C11-O12 50°; C10-C11-O12-H19 156° | 1.23
- 4: O3-C4-C5-F6 -179°; C9-C10-C11-O12 52°; C10-C11-O12-H19 168° | 1.57
- 5: O3-C4-C5-F6 -59°; C9-C10-C11-O12 -65°; C10-C11-O12-H19 -177° | 3.26

O=C1O[C@H](C(F)(F)F)C[C@@H]1CO

- 1: O3-C4-C5-F6 -179°; C9-C10-C11-O12 178°; C10-C11-O12-H19 57°; hydrogen bond O12-H···O1 2.14 Å | 0.00
- 2: O3-C4-C5-F6 -179°; C9-C10-C11-O12 -59°; C10-C11-O12-H19 -77° | 0.17
- 3: O3-C4-C5-F6 -179°; C9-C10-C11-O12 -50°; C10-C11-O12-H19 -152° | 1.64
- 4: O3-C4-C5-F6 -180°; C9-C10-C11-O12 64°; C10-C11-O12-H19 177° | 1.65